Distorted molecules, calculated positions (Å) and forces (eV/Å, ±0.009). Atoms in the order of the SMILES, hydrogens last

C/C(=C\CN)CC(=O)O:

Energy above the relaxed shape: 1.41 eV

atom	x (Å)	y (Å)	z (Å)	Fx (eV/Å)	Fy (eV/Å)	Fz (eV/Å)
C1	1.38	-0.58	0.91	-0.56	2.06	0.64
C2	0.51	-0.05	-0.18	3.13	4.29	2.56
C3	-0.31	-0.72	-0.86	-3.75	-1.26	-3.89
C4	-0.71	-2.13	-0.85	3.00	-2.18	2.87
N5	-1.96	-2.43	-0.20	-3.01	0.63	-3.43
C6	0.62	1.54	-0.42	2.54	-5.03	-1.80
C7	0.17	2.28	0.67	-4.62	3.95	4.79
O8	-0.55	2.01	1.65	1.96	-1.03	-1.93
O9	0.36	3.61	0.48	0.78	0.76	-0.14
H10	1.10	0.00	1.85	0.39	-0.98	-0.92
H11	1.22	-1.64	1.02	0.42	-0.31	0.24
H12	2.40	-0.26	0.65	0.14	-0.63	0.28
H13	-0.88	-0.18	-1.63	0.00	0.20	0.10
H14	-0.62	-2.56	-1.84	-0.46	-0.10	-0.04
H15	0.05	-2.73	-0.19	-0.89	0.97	-1.42
H16	-2.09	-1.95	0.66	0.37	0.62	1.00
H17	-2.70	-1.96	-0.84	1.23	-1.22	1.62
H18	0.22	1.81	-1.37	-1.05	0.34	-0.31
H19	1.67	1.80	-0.62	0.13	-0.12	0.40
H20	-0.02	4.12	1.23	0.24	-0.97	-0.61

CP(C)c1cccc(/C=C/[N+](=O)[O-])c1:

Energy above the relaxed shape: 4.54 eV

atom	x (Å)	y (Å)	z (Å)	Fx (eV/Å)	Fy (eV/Å)	Fz (eV/Å)
C1	-1.01	-0.48	3.43	-0.66	-2.79	-11.27
P2	0.48	-0.73	2.40	-1.35	0.44	-0.47
C3	1.43	0.48	3.32	1.69	2.44	-6.56
C4	-0.10	0.22	0.87	1.69	-1.45	-1.72
C5	-0.44	1.58	0.85	0.54	-1.86	1.25
C6	-0.69	2.23	-0.30	-1.63	0.48	-1.01
C7	-0.63	1.44	-1.46	-3.08	10.04	-0.94
C8	-0.17	0.27	-1.49	1.24	-5.38	-6.78
C9	-0.01	-0.36	-2.90	-0.71	2.49	4.63
C10	0.47	-1.53	-3.02	1.56	-5.12	-0.98
N11	0.56	-2.04	-4.41	-1.82	-2.43	-1.16
O12	0.05	-1.48	-5.37	0.58	1.46	0.79
O13	0.87	-3.24	-4.53	0.94	0.39	1.00
C14	0.09	-0.43	-0.42	0.06	0.29	7.23
H15	-1.02	-1.01	4.16	0.80	-5.58	10.17
H16	-1.81	-1.29	2.91	1.46	2.49	0.52
H17	-1.40	0.40	3.46	-2.18	5.17	0.36
H18	1.06	1.47	3.33	-1.04	0.78	0.77
H19	2.39	0.71	2.73	-0.87	-0.66	0.65
H20	1.75	0.09	4.16	1.36	-1.88	5.02
H21	-0.50	2.00	1.79	-0.26	1.37	1.64
H22	-1.18	3.23	-0.27	0.81	-0.74	-0.28
H23	-0.96	2.07	-2.34	0.61	-1.43	0.54
H24	-0.32	0.18	-3.71	-0.42	1.25	-1.81
H25	0.66	-2.41	-2.30	0.00	2.05	-1.18
H26	0.40	-1.41	-0.35	0.67	-1.83	-0.39

C[C@@H](CC=O)Oc1ccccc1:

Energy above the relaxed shape: 2.38 eV

atom	x (Å)	y (Å)	z (Å)	Fx (eV/Å)	Fy (eV/Å)	Fz (eV/Å)
C1	1.64	0.58	-2.35	3.55	-3.14	0.73
C2	1.10	0.23	-1.00	-0.59	0.97	1.48
C3	1.44	1.34	0.09	4.63	-2.49	-3.03
C4	3.03	1.06	0.56	-6.04	4.30	0.56
O5	3.65	0.14	0.28	2.83	-3.84	-1.23
O6	-0.31	0.36	-1.19	-0.90	-2.51	2.65
C7	-1.11	-0.30	-0.10	1.88	2.25	-2.60
C8	-0.56	-0.99	1.04	3.63	2.45	-4.70
C9	-1.43	-1.52	1.82	-3.54	-3.19	6.02
C10	-2.85	-1.37	1.70	-0.88	-0.99	1.63
C11	-3.33	-0.68	0.65	0.49	2.07	-2.66
C12	-2.42	-0.04	-0.35	-0.48	-4.02	5.58
H13	1.33	-0.19	-3.04	-0.19	-0.15	-0.28
H14	2.78	0.47	-2.28	-1.63	0.54	-0.34
H15	1.36	1.50	-2.72	-0.65	2.21	-0.47
H16	1.44	-0.85	-0.66	-0.66	2.13	-0.75
H17	0.86	1.22	0.92	-1.65	-0.17	2.39
H18	1.37	2.34	-0.32	-0.08	0.14	-0.10
H19	3.31	1.86	1.23	1.01	0.53	0.61
H20	0.55	-1.07	1.13	-1.47	-0.07	0.17
H21	-1.15	-2.08	2.78	0.03	0.79	-1.57
H22	-3.61	-1.78	2.48	1.89	0.65	-1.54
H23	-4.38	-0.49	0.49	-0.24	-0.17	0.19
H24	-2.80	0.41	-1.16	-0.96	1.72	-2.75

CC#CC[S@@](C)=O:

Energy above the relaxed shape: 0.26 eV

atom	x (Å)	y (Å)	z (Å)	Fx (eV/Å)	Fy (eV/Å)	Fz (eV/Å)
C1	-1.93	-2.21	-0.57	1.32	-2.80	-3.09
C2	-0.76	-1.51	-0.15	0.55	0.84	0.70
C3	0.19	-0.90	0.28	0.01	-0.03	-0.03
C4	1.32	-0.11	0.72	0.06	-0.03	-0.03
S5	1.68	1.27	-0.41	0.01	0.00	0.01
C6	0.17	2.19	-0.08	-0.03	-0.02	0.00
O7	2.78	2.03	0.22	-0.01	-0.01	-0.01
H8	-1.58	-2.98	-1.41	-0.71	1.48	1.63
H9	-2.36	-2.84	0.16	-0.48	-0.25	0.93
H10	-2.65	-1.62	-1.07	-0.73	0.79	-0.11
H11	1.17	0.33	1.71	-0.01	0.00	0.00
H12	2.24	-0.69	0.74	0.00	0.01	0.00
H13	-0.69	1.58	-0.34	0.03	0.02	0.01
H14	0.16	2.45	0.98	0.00	0.00	0.00
H15	0.21	3.08	-0.69	0.00	0.01	-0.01

CO[C@@H]1O[C@H]1O:

Energy above the relaxed shape: 0.20 eV

atom	x (Å)	y (Å)	z (Å)	Fx (eV/Å)	Fy (eV/Å)	Fz (eV/Å)
C1	0.81	0.29	-1.87	0.28	-0.87	-0.79
O2	1.00	0.02	-0.52	0.83	0.07	0.59
C3	-0.14	-0.34	0.11	0.04	0.14	0.55
O4	-1.04	0.69	0.48	-0.35	0.87	0.00
C5	-0.31	0.03	1.50	0.22	-0.25	-0.46
O6	-1.03	-0.83	2.27	-1.46	1.17	2.67
H7	1.79	0.53	-2.28	-0.17	-0.18	-0.11
H8	0.35	-0.57	-2.38	0.41	0.06	0.01
H9	0.15	1.10	-2.02	-0.69	1.15	-0.08
H10	-0.64	-1.19	-0.28	-0.26	-0.75	-0.27
H11	0.44	0.63	2.01	-0.03	0.11	-0.04
H12	-1.47	-0.29	3.04	1.18	-1.50	-2.08

O=C[C@@H](COC(F)(F)F)B(O)O:

Energy above the relaxed shape: 0.89 eV

atom	x (Å)	y (Å)	z (Å)	Fx (eV/Å)	Fy (eV/Å)	Fz (eV/Å)
O1	-1.19	1.89	1.89	0.00	-0.02	-0.01
C2	-1.43	0.72	1.69	-0.01	0.02	0.01
C3	-0.85	-0.06	0.54	0.00	-0.03	-0.03
C4	-0.14	0.85	-0.43	-0.06	0.22	0.18
O5	0.18	0.04	-1.58	0.53	-0.38	-1.22
C6	0.90	0.65	-2.52	0.39	-1.44	-1.66
F7	2.08	1.09	-2.08	-0.51	-0.69	-0.77
F8	0.26	1.72	-3.04	0.46	-1.00	-0.27
F9	1.16	-0.38	-3.70	-0.86	3.35	3.82
B10	0.07	-1.21	1.12	0.01	-0.06	0.02
O11	-0.57	-2.30	1.65	0.01	0.03	-0.01
O12	1.41	-1.02	1.10	0.00	0.01	0.00
H13	-2.10	0.16	2.36	0.02	0.00	-0.02
H14	-1.70	-0.56	0.05	0.01	0.01	0.00
H15	0.77	1.25	0.00	0.01	0.00	-0.01
H16	-0.78	1.68	-0.74	0.02	-0.02	-0.02
H17	0.00	-2.97	2.04	-0.01	0.00	0.00
H18	1.95	-1.73	1.46	-0.01	0.01	-0.01

O[C@@H](CF)[C@@H](O)CCF:

Energy above the relaxed shape: 0.25 eV

atom	x (Å)	y (Å)	z (Å)	Fx (eV/Å)	Fy (eV/Å)	Fz (eV/Å)
O1	-1.50	-0.28	-1.27	0.03	0.02	0.01
C2	-0.73	-0.95	-0.28	0.02	-0.04	-0.02
C3	-0.19	-2.25	-0.84	0.00	-0.01	0.04
F4	-1.27	-3.01	-1.29	0.00	-0.01	-0.01
C5	0.39	0.00	0.11	-0.13	-0.05	-0.02
O6	1.16	0.35	-1.03	0.02	0.02	-0.01
C7	-0.15	1.24	0.80	0.78	0.42	-0.48
C8	1.01	2.16	1.23	-4.02	-0.97	4.42
F9	1.67	1.49	2.30	0.17	0.33	-0.73
H10	-2.07	-0.93	-1.68	-0.02	-0.02	-0.01
H11	-1.34	-1.17	0.59	0.00	0.00	0.00
H12	0.33	-2.82	-0.07	-0.01	0.01	-0.02
H13	0.47	-2.07	-1.68	0.00	0.00	-0.01
H14	1.08	-0.52	0.78	0.00	0.00	0.02
H15	0.53	0.61	-1.71	-0.01	0.00	0.00
H16	-0.78	1.79	0.10	-0.05	-0.05	-0.04
H17	-0.77	0.95	1.65	0.22	0.18	0.11
H18	1.66	2.38	0.50	2.39	0.67	-2.53
H19	0.56	3.06	1.72	0.63	-0.51	-0.73

CC(=O)N[SiH2]C[SiH3]:

Energy above the relaxed shape: 0.41 eV

atom	x (Å)	y (Å)	z (Å)	Fx (eV/Å)	Fy (eV/Å)	Fz (eV/Å)
C1	0.83	-1.78	1.99	-2.38	-1.83	2.52
C2	0.97	-0.86	0.91	1.62	4.30	-1.11
O3	1.61	0.24	1.04	-1.38	-2.42	-0.40
N4	0.38	-1.11	-0.29	0.16	0.20	-0.17
Si5	0.56	0.06	-1.63	0.56	-0.59	0.98
C6	-0.15	1.69	-1.19	-1.88	-1.24	-1.14
Si7	-1.74	1.53	-0.20	-0.59	0.91	-0.33
H8	1.12	-2.78	1.73	0.16	-0.35	-0.21
H9	-0.29	-1.88	2.31	1.79	0.32	-0.71
H10	1.36	-1.50	2.90	0.11	0.27	-0.34
H11	-0.09	-1.99	-0.40	-0.14	-0.18	-0.02
H12	1.99	0.13	-1.98	-0.02	0.04	-0.08
H13	-0.18	-0.59	-2.67	-0.31	-0.18	-0.50
H14	0.54	2.22	-0.64	1.51	1.30	1.22
H15	-0.37	2.20	-2.12	-0.02	0.16	0.03
H16	-2.75	0.64	-0.87	0.39	0.15	0.11
H17	-2.39	2.90	-0.07	0.32	-0.71	-0.06
H18	-1.49	1.03	1.15	0.09	-0.16	0.21